**Computed reaction enthalpies from bond strengths (gas phase, 298.15 K, bond dissociation enthalpies in kJ/mol, machine-learned potential, ±2 kJ/mol)**

COOCCC(=O)OC + ClCl -> COOCCCl + COC(=O)Cl
Broken: C-C in COOCCC(=O)OC 398, Cl-Cl in ClCl 242
Formed: C-Cl in COOCCCl 357, C-Cl in COC(=O)Cl 360
ΔH = 640 - 717 = -77 kJ/mol